**Enthalpies of homolysis (computed, isolated molecules, 298.15 K, some bonds left out, from a machine-learned potential, ±0.02 eV)**

CCCNC(=O)CC(=O)OO:

bond: radicals formed; enthalpy of homolysis (eV)
C-C: [CH3] + [CH2]CNC(=O)CC(=O)OO; 3.933
C-C: [CH2]C + [CH2]NC(=O)CC(=O)OO; 3.604
C-N: [CH2]CC + [NH]C(=O)CC(=O)OO; 4.311
C-N: CCC[NH] + O=[C]CC(=O)OO; 4.362
C-C: CCCN[C]=O + [CH2]C(=O)OO; 3.634
C-O: CCCNC(=O)C[C]=O + [O]O; 3.585
O-O: CCCNC(=O)CC([O])=O + [OH]; 2.037
C-H: [CH2]CCNC(=O)CC(=O)OO + [H]; 4.413
C-H: C[CH]CNC(=O)CC(=O)OO + [H]; 4.343
C-H: CC[CH]NC(=O)CC(=O)OO + [H]; 4.058
N-H: CCC[N]C(=O)CC(=O)OO + [H]; 4.758
C-H: CCCNC(=O)[CH]C(=O)OO + [H]; 4.038
O-H: CCCNC(=O)CC(=O)O[O] + [H]; 4.248

CC(C)(C)CP:

C-C: [CH3] + C[C](C)CP; 3.664
C-C: C[C](C)C + [CH2]P; 3.551
C-P: [CH2]C(C)(C)C + [PH2]; 3.056
C-H: [CH2]C(C)(C)CP + [H]; 4.434
C-H: CC(C)(C)[CH]P + [H]; 4.166
P-H: CC(C)(C)C[PH] + [H]; 3.503

O=C1C=CCC(Cl)C1:

C-Cl: O=C1C=CC[CH]C1 + [Cl]; 3.641
C-H: O=C1[C]=CCC(Cl)C1 + [H]; 4.924
C-H: O=C1C=[C]CC(Cl)C1 + [H]; 4.724
C-H: O=C1C=C[CH]C(Cl)C1 + [H]; 3.645
C-H: O=C1C=CC[C](Cl)C1 + [H]; 4.165
C-H: O=C1[CH]C(Cl)CC=C1 + [H]; 4.079

COC(=N)CC(N)=O:

C-O: [CH3] + N=C([O])CC(N)=O; 3.441
C-O: C[O] + N=[C]CC(N)=O; 4.209
C-C: CO[C]=N + [CH2]C(N)=O; 3.947
C-C: [CH2]C(=N)OC + N[C]=O; 3.517
C-N: COC(=N)C[C]=O + [NH2]; 4.345
C-H: [CH2]OC(=N)CC(N)=O + [H]; 4.323
N-H: COC(=[N])CC(N)=O + [H]; 4.293
C-H: COC(=N)[CH]C(N)=O + [H]; 3.943
N-H: COC(=N)CC([NH])=O + [H]; 4.921